**Computed bonds broken and formed (isolated molecules, 298.15 K, bond dissociation enthalpies in kcal/mol, machine-learned potential, ±0.5 kcal/mol)**

OCCC1CNCN1 + Cl (hydrogen chloride) -> OC(Cl)CC1CNCN1 + [H][H] (hydrogen)
Broken: C-H in OCCC1CNCN1 92.8, Cl-H in Cl (hydrogen chloride) 103.0
Formed: C-Cl in OC(Cl)CC1CNCN1 84.3, H-H in [H][H] (hydrogen) 104.1
ΔH = 195.8 - 188.4 = 7.4 kcal/mol

FC(F)(F)c1coc(S)n1 + O (water) -> Oc1coc(S)n1 + FC(F)F (fluoroform)
Broken: C-C in FC(F)(F)c1coc(S)n1 115.0, O-H in O (water) 118.6
Formed: C-O in Oc1coc(S)n1 117.8, C-H in FC(F)F (fluoroform) 106.6
ΔH = 233.6 - 224.4 = 9.2 kcal/mol